## Calculated bond strengths (isolated molecules, 298.15 K, ±0.6 kcal/mol)

### Cc1nc2ccc(C(C)(C)C)cc2[nH]1

bond	radicals formed	bond dissociation enthalpy (kcal/mol)
C-C	C[C](C)c1ccc2nc(C)[nH]c2c1 + methyl radical, [CH3]	75.7
C-H	[CH2]c1nc2ccc(C(C)(C)C)cc2[nH]1 + hydrogen atom, [H]	90.2
N-H	CC1=Nc2ccc(C(C)(C)C)cc2[N]1 + hydrogen atom, [H]	97.6
C-C	Cc1nc2cc[c]cc2[nH]1 + tert-butyl radical, C[C](C)C	98.4
C-H	[CH2]C(C)(C)c1ccc2nc(C)[nH]c2c1 + hydrogen atom, [H]	102.0
C-C	methyl radical, [CH3] + CC(C)(C)c1ccc2n[c][nH]c2c1	109.7
C-H	Cc1nc2c[c]c(C(C)(C)C)cc2[nH]1 + hydrogen atom, [H]	111.6
C-H	Cc1nc2ccc(C(C)(C)C)[c]c2[nH]1 + hydrogen atom, [H]	112.0
C-H	Cc1nc2[c]cc(C(C)(C)C)cc2[nH]1 + hydrogen atom, [H]	114.1

### CC(C)(C)c1cc2cccc([N+](=O)[O-])c2[nH]1

bond	radicals formed	bond dissociation enthalpy (kcal/mol)
C-C	methyl radical, [CH3] + C[C](C)c1cc2cccc([N+](=O)[O-])c2[nH]1	73.6
C-N	CC(C)(C)c1cc2ccc[c]c2[nH]1 + O=[N+][O-]	78.7
N-H	CC(C)(C)C1=Cc2cccc([N+](=O)[O-])c2[N]1 + hydrogen atom, [H]	101.4
C-H	[CH2]C(C)(C)c1cc2cccc([N+](=O)[O-])c2[nH]1 + hydrogen atom, [H]	102.6
C-C	tert-butyl radical, C[C](C)C + O=[N+]([O-])c1cccc2c[c][nH]c12	109.1
C-H	CC(C)(C)c1cc2[c]ccc([N+](=O)[O-])c2[nH]1 + hydrogen atom, [H]	113.4
C-H	CC(C)(C)c1cc2c[c]cc([N+](=O)[O-])c2[nH]1 + hydrogen atom, [H]	113.7
C-H	CC(C)(C)c1cc2cc[c]c([N+](=O)[O-])c2[nH]1 + hydrogen atom, [H]	115.7
C-H	CC(C)(C)c1[c]c2cccc([N+](=O)[O-])c2[nH]1 + hydrogen atom, [H]	120.0

### COC(=O)C1=CC(c2ccccc2)C1

bond	radicals formed	bond dissociation enthalpy (kcal/mol)
C-H	COC(=O)C1=C[C](c2ccccc2)C1 + hydrogen atom, [H]	78.4
C-O	methyl radical, [CH3] + [O]C(=O)C1=CC(c2ccccc2)C1	88.1
C-C	COC(=O)C1=C[CH]C1 + phenyl radical, [c]1ccccc1	91.4
C-H	COC(=O)C1=CC(c2ccccc2)[CH]1 + hydrogen atom, [H]	92.6
C-H	[CH2]OC(=O)C1=CC(c2ccccc2)C1 + hydrogen atom, [H]	98.9
C-O	methoxy radical, C[O] + O=[C]C1=CC(c2ccccc2)C1	99.6
C-C	CO[C]=O + [C]1=CC(c2ccccc2)C1	107.0
C-H	COC(=O)C1=CC(c2c[c]ccc2)C1 + hydrogen atom, [H]	112.5
C-H	COC(=O)C1=[C]C(c2ccccc2)C1 + hydrogen atom, [H]	112.6
C-H	COC(=O)C1=CC(c2[c]cccc2)C1 + hydrogen atom, [H]	112.8
C-H	COC(=O)C1=CC(c2cc[c]cc2)C1 + hydrogen atom, [H]	112.9

### C=CCC=CSCC=C

bond	radicals formed	bond dissociation enthalpy (kcal/mol)
C-S	C=CCC=C[S] + allyl radical, [CH2]C=C	52.9
C-H	C=C[CH]C=CSCC=C + hydrogen atom, [H]	75.8
C-H	C=C[CH]SC=CCC=C + hydrogen atom, [H]	82.7
C-C	vinyl radical, [CH]=C + [CH2]C=CSCC=C	82.8
C-C	allyl radical, [CH2]C=C + [CH]=CSCC=C	86.5
C-S	[CH]=CCC=C + C=CC[S]	87.2
C-C	[CH2]SC=CCC=C + vinyl radical, [CH]=C	94.0
C-H	C=CCC=[C]SCC=C + hydrogen atom, [H]	104.1
C-H	C=[C]CSC=CCC=C + hydrogen atom, [H]	107.7
C-H	C=CC[C]=CSCC=C + hydrogen atom, [H]	108.2
C-H	C=[C]CC=CSCC=C + hydrogen atom, [H]	108.3
C-H	[CH]=CCC=CSCC=C + hydrogen atom, [H]	111.5
C-H	[CH]=CCSC=CCC=C + hydrogen atom, [H]	111.6

### CC(C)CNC(=O)C(C=O)CC1CC1

bond	radicals formed	bond dissociation enthalpy (kcal/mol)
C-C	CC(C)CNC(=O)[CH]C=O + [CH2]C1CC1	76.3
C-C	CC(C)CNC(=O)[CH]CC1CC1 + formyl radical, [CH]=O	78.1
C-C	CC(C)CN[C]=O + O=C[CH]CC1CC1	78.2
C-C	isopropyl radical, C[CH]C + [CH2]NC(=O)C(C=O)CC1CC1	81.5
C-H	CC(C)CNC(=O)[C](C=O)CC1CC1 + hydrogen atom, [H]	84.9
C-H	CC(C)CNC(=O)C([C]=O)CC1CC1 + hydrogen atom, [H]	89.9
C-C	methyl radical, [CH3] + C[CH]CNC(=O)C(C=O)CC1CC1	90.2
C-H	CC(C)[CH]NC(=O)C(C=O)CC1CC1 + hydrogen atom, [H]	93.3
C-H	CC(C)CNC(=O)C([CH]C1CC1)C=O + hydrogen atom, [H]	96.9
C-H	C[C](C)CNC(=O)C(C=O)CC1CC1 + hydrogen atom, [H]	97.6
C-N	CC(C)C[NH] + O=[C]C(C=O)CC1CC1	99.0
C-C	[CH2]C(C=O)C(=O)NCC(C)C + [CH]1CC1	99.5
C-N	[CH2]C(C)C + [NH]C(=O)C(C=O)CC1CC1	99.9
C-H	[CH2]C(C)CNC(=O)C(C=O)CC1CC1 + hydrogen atom, [H]	101.7
C-H	CC(C)CNC(=O)C(C=O)C[C]1CC1 + hydrogen atom, [H]	105.4
C-H	CC(C)CNC(=O)C(C=O)CC1[CH]C1 + hydrogen atom, [H]	108.9
N-H	CC(C)C[N]C(=O)C(C=O)CC1CC1 + hydrogen atom, [H]	109.7

### Nc1noc(B(O)O)n1

bond	radicals formed	bond dissociation enthalpy (kcal/mol)
N-H	[NH]c1noc(B(O)O)n1 + hydrogen atom, [H]	98.3
C-N	amino radical, [NH2] + OB(O)c1n[c]no1	109.4
O-H	Nc1noc(B([O])O)n1 + hydrogen atom, [H]	114.9
C-B	Nc1n[c]on1 + O[B]O	120.4
B-O	Nc1noc([B]O)n1 + hydroxyl radical, [OH]	147.6